One bond to hydrogen stretched or pressed: calculated positions (Å) and forces (meV/Å, ±9); atoms in the order of the SMILES, hydrogens last

molecule,bond,relaxed length (Å),length (Å),"force on H, away from its neighbour (meV/Å)",energy above the relaxed shape (meV)
COC/C=C\N(C)CNC(C)=O,C3–H17,1.093,1.007,3598,144
N#CC[SiH2]OCOC(F)(F)F,C3–H13,1.091,1.309,-3954,531

# COC/C=C\N(C)CNC(C)=O

28
positions, forces
C 1.765 2.398 0.548 13 20 -51
O 1.431 1.589 -0.562 63 -95 61
C 0.232 2.031 -1.218 -541 -3191 974
C -1.000 1.981 -0.364 -29 -98 5
C -1.803 0.951 -0.016 -7 -5 1
N -1.845 -0.380 -0.367 12 15 3
C -2.462 -1.270 0.606 1 -31 -22
C -0.787 -0.981 -1.148 -18 -15 -1
N 0.475 -1.120 -0.459 8 18 7
C 0.810 -2.268 0.186 -19 -13 -20
C 2.120 -2.219 0.933 -4 -31 18
O 0.107 -3.266 0.176 16 21 5
H 1.000 2.346 1.323 -15 -2 18
H 1.891 3.440 0.239 4 -6 19
H 2.707 2.026 0.940 2 7 4
H 0.166 1.416 -2.110 -16 -68 18
H 0.374 2.980 -1.522 525 3398 -1061
H -1.300 2.924 0.072 0 20 0
H -2.612 1.201 0.661 -9 2 4
H -2.726 -2.206 0.118 5 22 15
H -1.795 -1.503 1.440 6 1 6
H -3.365 -0.805 0.994 -11 4 3
H -0.640 -0.395 -2.048 3 6 -3
H -1.111 -1.980 -1.429 7 7 4
H 1.053 -0.295 -0.362 -10 -9 -2
H 2.725 -1.357 0.663 16 23 -5
H 2.671 -3.134 0.733 -5 5 -3
H 1.907 -2.184 2.000 1 -3 -1

# N#CC[SiH2]OCOC(F)(F)F

17
positions, forces
N -2.586 0.511 3.439 -58 19 25
C -1.732 0.353 2.674 242 -115 -15
C -0.716 0.119 1.660 2420 -2026 1302
Si -1.490 -0.721 0.165 115 -126 90
O -0.321 -1.165 -0.908 4 9 -33
C 0.254 -0.305 -1.824 -3 -24 9
O 0.887 0.809 -1.182 2 -3 5
C 2.157 0.615 -0.780 21 -8 0
F 2.974 0.353 -1.801 -10 -4 9
F 2.568 1.719 -0.185 -1 2 5
F 2.277 -0.398 0.082 0 15 -16
H -0.267 1.066 1.362 149 -89 92
H 0.232 -0.639 2.151 -2864 2298 -1467
H -2.421 0.221 -0.484 5 19 10
H -2.151 -1.960 0.586 -9 15 -9
H 0.985 -0.858 -2.408 -7 12 3
H -0.492 0.157 -2.466 -5 4 -8